Proton affinities, calculated (isolated molecules, 298.15 K, machine-learned potential, ±0.6 kcal/mol):

CC(C)(C)C(O)C(=O)OCC#N

{"ion_formed": "CC(C)(C)C(O)C(=[OH+])OCC#N", "atom": "O", "proton_affinity_kcal_per_mol": 195.3}
{"ion_formed": "CC(C)(C)C([OH2+])C(=O)OCC#N", "atom": "O", "proton_affinity_kcal_per_mol": 190.4}
{"ion_formed": "CC(C)(C)C(O)C(=O)[OH+]CC#N", "atom": "O", "proton_affinity_kcal_per_mol": 176.7}

c1coc(-n2ccnn2)c1

{"ion_formed": "c1coc(-n2cc[nH+]n2)c1", "atom": "N", "proton_affinity_kcal_per_mol": 218.1}
{"ion_formed": "c1coc(-n2ccn[nH+]2)c1", "atom": "N", "proton_affinity_kcal_per_mol": 206.8}

COCC=CC(=O)OCc1ccc(C)cc1

{"ion_formed": "COCC=CC(=[OH+])OCc1ccc(C)cc1", "atom": "O", "proton_affinity_kcal_per_mol": 218.9}

C(=CC1CC1c1cccs1)c1ccncc1

{"ion_formed": "C(=CC1CC1c1cccs1)c1cc[nH+]cc1", "atom": "N", "proton_affinity_kcal_per_mol": 230.9}